**Computed conformers of COCNC(=S)Nc1cccs1 (isolated molecules, atoms numbered as in the SMILES, hydrogens last, ±0.4 kJ/mol)**

conformer,shape,ΔE (kJ/mol)
1,C1-O2-C3-N4 71°; O2-C3-N4-C5 -106°; C3-N4-C5-S6 -7°; N4-C5-N7-C8 -11°; C5-N7-C8-C9 93°,0.00
2,C1-O2-C3-N4 71°; O2-C3-N4-C5 -106°; C3-N4-C5-S6 -6°; N4-C5-N7-C8 -7°; C5-N7-C8-C9 90°,0.02
3,C1-O2-C3-N4 66°; O2-C3-N4-C5 72°; C3-N4-C5-S6 157°; N4-C5-N7-C8 178°; C5-N7-C8-C9 179°; hydrogen bond N7-H···O2 2.03 Å,2.54
4,C1-O2-C3-N4 66°; O2-C3-N4-C5 72°; C3-N4-C5-S6 157°; N4-C5-N7-C8 177°; C5-N7-C8-C9 -6°; hydrogen bond N7-H···O2 2.01 Å,9.10
5,C1-O2-C3-N4 176°; O2-C3-N4-C5 -77°; C3-N4-C5-S6 -154°; N4-C5-N7-C8 -175°; C5-N7-C8-C9 180°; hydrogen bond N7-H···O2 2.04 Å,11.42